Conformers, calculated (gas phase, atoms numbered as in the SMILES, hydrogens last, from a machine-learned potential, ±0.004 eV)

OC[C@@H](O)Cc1ccc(F)cc1

conformer,shape,ΔE (eV)
1,H13-O1-C2-C3 -51°; O1-C2-C3-O4 60°; C2-C3-O4-H17 -176°; C2-C3-C5-C6 -178°; C3-C5-C6-C7 -82°,0.000
2,H13-O1-C2-C3 55°; O1-C2-C3-O4 -63°; C2-C3-O4-H17 171°; C2-C3-C5-C6 63°; C3-C5-C6-C7 84°,0.031
3,H13-O1-C2-C3 167°; O1-C2-C3-O4 -61°; C2-C3-O4-H17 48°; C2-C3-C5-C6 62°; C3-C5-C6-C7 -99°; hydrogen bond O4-H···O1 2.29 Å,0.040
4,H13-O1-C2-C3 -164°; O1-C2-C3-O4 59°; C2-C3-O4-H17 -46°; C2-C3-C5-C6 -52°; C3-C5-C6-C7 108°; hydrogen bond O4-H···O1 2.24 Å,0.045
5,H13-O1-C2-C3 -167°; O1-C2-C3-O4 57°; C2-C3-O4-H17 -49°; C2-C3-C5-C6 171°; C3-C5-C6-C7 74°; hydrogen bond O4-H···O1 2.24 Å,0.057

OC[C@@H](O)Cc1ccncc1

conformer,shape,ΔE (eV)
1,H12-O1-C2-C3 -50°; O1-C2-C3-O4 60°; C2-C3-O4-H16 -173°; C2-C3-C5-C6 -179°; C3-C5-C6-C7 95°,0.000
2,H12-O1-C2-C3 167°; O1-C2-C3-O4 -61°; C2-C3-O4-H16 48°; C2-C3-C5-C6 62°; C3-C5-C6-C7 75°; hydrogen bond O4-H···O1 2.29 Å,0.029
3,H12-O1-C2-C3 -76°; O1-C2-C3-O4 -43°; C2-C3-O4-H16 30°; C2-C3-C5-C6 -57°; C3-C5-C6-C7 -78°; hydrogen bond O4-H···O1 2.09 Å,0.034
4,H12-O1-C2-C3 -164°; O1-C2-C3-O4 59°; C2-C3-O4-H16 -46°; C2-C3-C5-C6 -52°; C3-C5-C6-C7 110°; hydrogen bond O4-H···O1 2.23 Å,0.036
5,H12-O1-C2-C3 -167°; O1-C2-C3-O4 58°; C2-C3-O4-H16 -49°; C2-C3-C5-C6 173°; C3-C5-C6-C7 80°; hydrogen bond O4-H···O1 2.23 Å,0.045

OCC[C@@H](O)[C@@H](O)C1CCC1

conformer,shape,ΔE (eV)
1,H12-O1-C2-C3 48°; O1-C2-C3-C4 -70°; C2-C3-C4-O5 57°; C3-C4-O5-H18 81°; C3-C4-C6-O7 -66°; hydrogen bond O1-H···O5 1.98 Å; hydrogen bond O5-H···O7 2.17 Å,0.000
2,H12-O1-C2-C3 178°; O1-C2-C3-C4 -74°; C2-C3-C4-O5 -49°; C3-C4-O5-H18 101°; C3-C4-C6-O7 -74°; hydrogen bond O5-H···O7 2.17 Å; hydrogen bond O7-H···O1 1.83 Å,0.016
3,H12-O1-C2-C3 70°; O1-C2-C3-C4 -77°; C2-C3-C4-O5 -62°; C3-C4-O5-H18 86°; C3-C4-C6-O7 -73°; hydrogen bond O1-H···O7 1.90 Å; hydrogen bond O5-H···O7 2.21 Å,0.021
4,H12-O1-C2-C3 174°; O1-C2-C3-C4 -80°; C2-C3-C4-O5 -68°; C3-C4-O5-H18 -177°; C3-C4-C6-O7 49°; hydrogen bond O7-H···O1 1.97 Å,0.038
5,H12-O1-C2-C3 175°; O1-C2-C3-C4 -63°; C2-C3-C4-O5 71°; C3-C4-O5-H18 -40°; C3-C4-C6-O7 61°; hydrogen bond O5-H···O1 1.95 Å,0.039

OCC[C@@H](O)[C@H](O)CC(F)F

conformer,shape,ΔE (eV)
1,H12-O1-C2-C3 52°; O1-C2-C3-C4 -76°; C2-C3-C4-O5 52°; C3-C4-O5-H18 170°; C3-C4-C6-O7 -173°; hydrogen bond O1-H···O5 1.98 Å; hydrogen bond O5-H···O7 2.10 Å,0.000
2,H12-O1-C2-C3 -172°; O1-C2-C3-C4 -75°; C2-C3-C4-O5 -58°; C3-C4-O5-H18 94°; C3-C4-C6-O7 -76°; hydrogen bond O5-H···O7 2.14 Å; hydrogen bond O7-H···O1 1.81 Å,0.004
3,H12-O1-C2-C3 -86°; O1-C2-C3-C4 42°; C2-C3-C4-O5 -70°; C3-C4-O5-H18 39°; C3-C4-C6-O7 -63°; hydrogen bond O1-H···O7 1.96 Å; hydrogen bond O5-H···O1 1.99 Å,0.013
4,H12-O1-C2-C3 50°; O1-C2-C3-C4 -76°; C2-C3-C4-O5 57°; C3-C4-O5-H18 -159°; C3-C4-C6-O7 -76°; hydrogen bond O1-H···O5 2.02 Å; hydrogen bond O7-H···O5 2.08 Å,0.040
5,H12-O1-C2-C3 174°; O1-C2-C3-C4 75°; C2-C3-C4-O5 168°; C3-C4-O5-H18 -179°; C3-C4-C6-O7 76°; hydrogen bond O7-H···O1 1.84 Å,0.047

OCC[C@@H](O)[C@@H](O)CC1CCC1

conformer,shape,ΔE (eV)
1,H13-O1-C2-C3 176°; O1-C2-C3-C4 -58°; C2-C3-C4-O5 76°; C3-C4-O5-H19 -51°; C3-C4-C6-O7 179°; hydrogen bond O5-H···O1 1.99 Å; hydrogen bond O7-H···O5 2.18 Å,0.000
2,H13-O1-C2-C3 -167°; O1-C2-C3-C4 63°; C2-C3-C4-O5 -63°; C3-C4-O5-H19 26°; C3-C4-C6-O7 -73°; hydrogen bond O5-H···O1 1.90 Å,0.035
3,H13-O1-C2-C3 175°; O1-C2-C3-C4 -61°; C2-C3-C4-O5 72°; C3-C4-O5-H19 -41°; C3-C4-C6-O7 59°; hydrogen bond O5-H···O1 1.95 Å,0.053
4,H13-O1-C2-C3 -170°; O1-C2-C3-C4 67°; C2-C3-C4-O5 63°; C3-C4-O5-H19 79°; C3-C4-C6-O7 -65°; hydrogen bond O5-H···O7 2.20 Å,0.058
5,H13-O1-C2-C3 47°; O1-C2-C3-C4 -73°; C2-C3-C4-O5 61°; C3-C4-O5-H19 170°; C3-C4-C6-O7 -178°; hydrogen bond O1-H···O5 2.00 Å; hydrogen bond O5-H···O7 2.23 Å,0.065

OCC[C@@H](O)[C@@H](O)C[C@@H]1CO1

conformer,shape,ΔE (eV)
1,H12-O1-C2-C3 48°; O1-C2-C3-C4 -70°; C2-C3-C4-O5 57°; C3-C4-O5-H18 83°; C3-C4-C6-O7 -69°; hydrogen bond O1-H···O5 1.99 Å; hydrogen bond O5-H···O7 2.13 Å; hydrogen bond O7-H···O11 2.03 Å,0.000
2,H12-O1-C2-C3 -172°; O1-C2-C3-C4 67°; C2-C3-C4-O5 71°; C3-C4-O5-H18 -159°; C3-C4-C6-O7 69°; hydrogen bond O5-H···O11 2.00 Å,0.081
3,H12-O1-C2-C3 -169°; O1-C2-C3-C4 63°; C2-C3-C4-O5 -63°; C3-C4-O5-H18 26°; C3-C4-C6-O7 -73°; hydrogen bond O5-H···O1 1.90 Å,0.099
4,H12-O1-C2-C3 179°; O1-C2-C3-C4 -175°; C2-C3-C4-O5 176°; C3-C4-O5-H18 50°; C3-C4-C6-O7 -175°; hydrogen bond O5-H···O11 1.95 Å; hydrogen bond O7-H···O5 2.10 Å,0.101
5,H12-O1-C2-C3 -55°; O1-C2-C3-C4 -78°; C2-C3-C4-O5 -62°; C3-C4-O5-H18 -156°; C3-C4-C6-O7 67°; hydrogen bond O5-H···O11 2.03 Å,0.119